## Computed electron affinities of radicals (gas phase, 298.15 K, machine-learned potential, ±0.4 kcal/mol)

radical	anion	electron affinity (kcal/mol)
[NH]c1[nH]ccc1S	[NH-]c1[nH]ccc1S	31.4
NC1=C(S)C=C[N]1	Nc1[n-]ccc1S	43.0
Nc1[nH]ccc1[S]	Nc1[nH]ccc1[S-]	37.5
[NH]c1[nH]ncc1Cl	[NH-]c1[nH]ncc1Cl	43.9
NC1=C(Cl)C=N[N]1	Nc1[n-]ncc1Cl	58.8